**Tautomeric equilibria, calculated (gas phase, 298.15 K, ±2 kJ/mol)**

tautomer A: tautomer B | ΔH (A to B) (kJ/mol) | ΔG (A to B) (kJ/mol) | B at equilibrium (%)
[N-]=[N+]=NC1CCCC1[N+](=O)[O-]: [N-]=[N+]=NC1CCCC1=[N+]([O-])O | 40 | 41 | <1
C#CC1CCCCC1C=O: C#CC1CCCCC1=CO | 30 | 31 | <1
C=CC1CCCCC1C(=O)OC: C=CC1CCCCC1=C(O)OC | 121 | 121 | <1
C=CC1CCCCC1C(C)=O: C=CC1CCCCC1C(=C)O | 56 | 59 | <1
C=CC1CCCCC1C(C)=O: C=CC1CCCCC1=C(C)O | 53 | 53 | <1
C=CC1CCCCC1C(N)=O: C=CC1CCCCC1=C(N)O | 104 | 105 | <1
C=CC1CCCCC1C(N)=O: C=CC1CCCCC1C(=N)O | 56 | 60 | <1
C=CC1CCCCC1OC(C)=O: C=CC1CCCCC1OC(=C)O | 119 | 123 | <1
CC(=O)C1CCCCC1C(=O)O: C=C(O)C1CCCCC1=C(O)O | 164 | 168 | <1
CC(=O)C1CCCCC1C(=O)O: CC(O)=C1CCCCC1C(=O)O | 55 | 56 | <1
CC(=O)C1CCCCC1C(=O)O: CC(O)=C1CCCCC1=C(O)O | 133 | 133 | <1
CC(=O)C1CCCCC1C(=O)O: C=C(O)C1CCCCC1C(=O)O | 55 | 59 | <1
CC(=O)C1CCCCC1C(C)(C)C: C=C(O)C1CCCCC1C(C)(C)C | 54 | 57 | <1
CC(=O)C1CCCCC1C(C)(C)C: CC(O)=C1CCCCC1C(C)(C)C | 49 | 50 | <1